Conformers of CO[C@@H]1CO[C@](C#N)(N(c2nnco2)C(C)(C)C)[C@@H]1NC(C)=O (calculated, isolated molecules, atoms numbered as in the SMILES, hydrogens last, ±0.1 kcal/mol):

conformer,shape,relative energy (kcal/mol)
1,C1-O2-C3-C4 -172°; O5-C6-N9-C10 -27°; C6-N9-C10-N11 -55°; C6-N9-C15-C16 -94°; C6-C19-N20-C21 138°; hydrogen bond N20-H···N11 2.03 Å,0.00
2,C1-O2-C3-C4 -170°; O5-C6-N9-C10 -9°; C6-N9-C10-N11 121°; C6-N9-C15-C16 151°; C6-C19-N20-C21 141°,4.14
3,C1-O2-C3-C4 -172°; O5-C6-N9-C10 -8°; C6-N9-C10-N11 120°; C6-N9-C15-C16 35°; C6-C19-N20-C21 137°,4.37
4,C1-O2-C3-C4 -146°; O5-C6-N9-C10 172°; C6-N9-C10-N11 108°; C6-N9-C15-C16 51°; C6-C19-N20-C21 131°; hydrogen bond N20-H···N11 2.09 Å,5.88